Computed bonds broken and formed (isolated molecules, 298.15 K, bond dissociation enthalpies in kJ/mol, from a machine-learned potential, ±3 kJ/mol):

CC(C)c1ccc(S(C)(=O)=O)cc1 + OO (hydrogen peroxide) -> CC(C)O (2-propanol) + CS(=O)(=O)c1ccc(O)cc1; broken C-C in CC(C)c1ccc(S(C)(=O)=O)cc1 425, O-O in OO (hydrogen peroxide) 210; formed C-O in CC(C)O (2-propanol) 399, C-O in CS(=O)(=O)c1ccc(O)cc1 471; ΔH 635 - 870 = -235 kJ/mol